# Computed conformers of C[C@]1(C(=O)O)C[C@@H](OC(F)(F)F)O[C@H](S)C[C@H](C=O)[C@@H]1N (isolated molecules, atoms numbered as in the SMILES, hydrogens last, from a machine-learned potential, ±0.4 kJ/mol)

{"conformer": "1", "shape": "C1-C2-C3-O4 -151°; C2-C3-O5-H25 175°; C6-C7-O8-C9 -146°; C7-O8-C9-F10 -177°; O13-C14-S15-H30 -71°; hydrogen bond N21-H···O13 2.10 Å", "delta_e_kj_per_mol": 0.00}
{"conformer": "2", "shape": "C1-C2-C3-O4 38°; C2-C3-O5-H25 -178°; C6-C7-O8-C9 -147°; C7-O8-C9-F10 -179°; O13-C14-S15-H30 64°; hydrogen bond N21-H···O13 2.11 Å", "delta_e_kj_per_mol": 3.83}
{"conformer": "3", "shape": "C1-C2-C3-O4 -151°; C2-C3-O5-H25 175°; C6-C7-O8-C9 -147°; C7-O8-C9-F10 -54°; O13-C14-S15-H30 -176°; hydrogen bond N21-H···O13 2.11 Å", "delta_e_kj_per_mol": 5.66}
{"conformer": "4", "shape": "C1-C2-C3-O4 -146°; C2-C3-O5-H25 177°; C6-C7-O8-C9 -148°; C7-O8-C9-F10 -176°; O13-C14-S15-H30 -171°; hydrogen bond N21-H···O13 2.11 Å", "delta_e_kj_per_mol": 6.24}
{"conformer": "5", "shape": "C1-C2-C3-O4 -40°; C2-C3-O5-H25 179°; C6-C7-O8-C9 -146°; C7-O8-C9-F10 -175°; O13-C14-S15-H30 -177°; hydrogen bond N21-H···O13 2.17 Å", "delta_e_kj_per_mol": 14.55}